# Bond strengths, computed (isolated molecules, 298.15 K, some bonds left out, ±0.5 kcal/mol)

## Cc1cnccc1C(=O)O

bond	radicals formed	bond dissociation enthalpy (kcal/mol)
C-H	Cc1cnc[c]c1C(=O)O + [H] (hydrogen atom)	113.9
O-H	Cc1cnccc1C([O])=O + [H] (hydrogen atom)	109.4
C-O	Cc1cnccc1[C]=O + [OH] (hydroxyl radical)	108.9
C-H	Cc1cn[c]cc1C(=O)O + [H] (hydrogen atom)	108.2
C-H	Cc1[c]nccc1C(=O)O + [H] (hydrogen atom)	107.6
C-C	[CH3] (methyl radical) + O=C(O)c1[c]cncc1	104.3
C-C	Cc1[c]ccnc1 + O=[C]O	103.4
C-H	[CH2]c1cnccc1C(=O)O + [H] (hydrogen atom)	89.8

## Sc1cc(C2CC2)on1

bond	radicals formed	bond dissociation enthalpy (kcal/mol)
C-H	Sc1[c]c(C2CC2)on1 + [H] (hydrogen atom)	121.5
C-C	Sc1c[c]on1 + [CH]1CC1	120.9
C-H	Sc1cc(C2[CH]C2)on1 + [H] (hydrogen atom)	109.3
C-H	Sc1cc([C]2CC2)on1 + [H] (hydrogen atom)	98.4
C-S	[SH] (sulfanyl radical) + [c]1cc(C2CC2)on1	90.8
S-H	[S]c1cc(C2CC2)on1 + [H] (hydrogen atom)	83.3

## C#CCC(C)C(F)(F)F

bond	radicals formed	bond dissociation enthalpy (kcal/mol)
C-H	[C]#CCC(C)C(F)(F)F + [H] (hydrogen atom)	133.5
C-F	C#CCC(C)[C](F)F + [F] (fluorine atom)	127.7
C-C	[C]#C + [CH2]C(C)C(F)(F)F	125.6
C-H	C#CCC([CH2])C(F)(F)F + [H] (hydrogen atom)	102.9
C-C	C#CC[CH]C + F[C](F)F	100.5
C-H	C#CC[C](C)C(F)(F)F + [H] (hydrogen atom)	100.4
C-C	C#CC[CH]C(F)(F)F + [CH3] (methyl radical)	92.9
C-H	C#C[CH]C(C)C(F)(F)F + [H] (hydrogen atom)	90.3
C-C	C#C[CH2] + C[CH]C(F)(F)F	79.1

## CC(=O)OCNc1cccc(S)c1

bond	radicals formed	bond dissociation enthalpy (kcal/mol)
C-H	CC(=O)OCNc1cc[c]c(S)c1 + [H] (hydrogen atom)	113.9
C-H	CC(=O)OCNc1[c]ccc(S)c1 + [H] (hydrogen atom)	113.4
C-H	CC(=O)OCNc1[c]c(S)ccc1 + [H] (hydrogen atom)	113.3
C-H	CC(=O)OCNc1c[c]cc(S)c1 + [H] (hydrogen atom)	112.5
C-N	CC(=O)OC[NH] + Sc1c[c]ccc1	104.5
C-O	C[C]=O (acetyl radical) + [O]CNc1cccc(S)c1	102.1
C-H	[CH2]C(=O)OCNc1cccc(S)c1 + [H] (hydrogen atom)	98.7
C-H	CC(=O)O[CH]Nc1cccc(S)c1 + [H] (hydrogen atom)	97.7
C-C	[CH3] (methyl radical) + O=[C]OCNc1cccc(S)c1	94.2
N-H	CC(=O)OC[N]c1cccc(S)c1 + [H] (hydrogen atom)	93.2
C-S	CC(=O)OCNc1c[c]ccc1 + [SH] (sulfanyl radical)	87.8
C-O	CC([O])=O + [CH2]Nc1cccc(S)c1	85.3
S-H	CC(=O)OCNc1cccc([S])c1 + [H] (hydrogen atom)	80.2
C-N	[CH2]OC(C)=O + [NH]c1cccc(S)c1	78.6

## O=C(O)C1(Cl)CCCCC1

bond	radicals formed	bond dissociation enthalpy (kcal/mol)
O-H	[O]C(=O)C1(Cl)CCCCC1 + [H] (hydrogen atom)	109.2
C-O	O=[C]C1(Cl)CCCCC1 + [OH] (hydroxyl radical)	108.6
C-H	O=C(O)C1(Cl)CC[CH]CC1 + [H] (hydrogen atom)	99.4
C-H	O=C(O)C1(Cl)C[CH]CCC1 + [H] (hydrogen atom)	99.2
C-H	O=C(O)C1(Cl)[CH]CCCC1 + [H] (hydrogen atom)	98.2
C-C	O=[C]O + Cl[C]1CCCCC1	86.0
C-Cl	O=C(O)[C]1CCCCC1 + [Cl] (chlorine atom)	74.5

## CSCC(C)(C)NC(C)=O

bond	radicals formed	bond dissociation enthalpy (kcal/mol)
N-H	CSCC(C)(C)[N]C(C)=O + [H] (hydrogen atom)	106.7
C-H	[CH2]C(C)(CSC)NC(C)=O + [H] (hydrogen atom)	102.7
C-H	[CH2]C(=O)NC(C)(C)CSC + [H] (hydrogen atom)	98.2
C-N	CSCC(C)(C)[NH] + C[C]=O (acetyl radical)	96.0
C-H	CS[CH]C(C)(C)NC(C)=O + [H] (hydrogen atom)	93.9
C-N	CSC[C](C)C + CC([NH])=O	93.3
C-H	[CH2]SCC(C)(C)NC(C)=O + [H] (hydrogen atom)	92.5
C-C	CSCC(C)(C)N[C]=O + [CH3] (methyl radical)	87.4
C-C	CSC[C](C)NC(C)=O + [CH3] (methyl radical)	82.5
C-C	[CH2]SC + C[C](C)NC(C)=O	77.4
C-S	C[S] + [CH2]C(C)(C)NC(C)=O	75.1
C-S	[CH3] (methyl radical) + CC(=O)NC(C)(C)C[S]	72.5

## CN(C)CC=NCCc1ccccc1

bond	radicals formed	bond dissociation enthalpy (kcal/mol)
C-H	CN(C)CC=NCCc1cc[c]cc1 + [H] (hydrogen atom)	112.9
C-H	CN(C)CC=NCCc1c[c]ccc1 + [H] (hydrogen atom)	112.5
C-H	CN(C)CC=NCCc1[c]cccc1 + [H] (hydrogen atom)	112.2
C-C	[CH2]CN=CCN(C)C + [c]1ccccc1 (phenyl radical)	105.3
C-H	CN(C)C[C]=NCCc1ccccc1 + [H] (hydrogen atom)	97.7
C-H	[CH2]N(C)CC=NCCc1ccccc1 + [H] (hydrogen atom)	92.7
C-H	CN(C)CC=NC[CH]c1ccccc1 + [H] (hydrogen atom)	91.2
C-H	CN(C)CC=N[CH]Cc1ccccc1 + [H] (hydrogen atom)	89.1
C-C	[CH2]N(C)C + [CH]=NCCc1ccccc1	83.6
C-H	CN(C)[CH]C=NCCc1ccccc1 + [H] (hydrogen atom)	81.5
C-N	[CH3] (methyl radical) + C[N]CC=NCCc1ccccc1	80.3
C-N	CN(C)CC=[N] + [CH2]Cc1ccccc1	77.6
C-N	C[N]C + [CH2]C=NCCc1ccccc1	69.5
C-C	[CH2]N=CCN(C)C + [CH2]c1ccccc1 (benzyl radical)	68.3

## CS(=O)C(O)(C#N)CCF

bond	radicals formed	bond dissociation enthalpy (kcal/mol)
C-F	[CH2]CC(O)(C#N)S(C)=O + [F] (fluorine atom)	111.4
C-C	CS(=O)[C](O)CCF + [C]#N	107.1
C-H	[CH2]S(=O)C(O)(C#N)CCF + [H] (hydrogen atom)	101.5
C-H	CS(=O)C(O)(C#N)C[CH]F + [H] (hydrogen atom)	100.1
C-H	CS(=O)C(O)(C#N)[CH]CF + [H] (hydrogen atom)	99.6
C-C	[CH2]C(O)(C#N)S(C)=O + [CH2]F	91.3
C-O	CS(=O)[C](C#N)CCF + [OH] (hydroxyl radical)	87.0
C-C	CS(=O)[C](O)C#N + [CH2]CF	78.2
C-S	[CH3] (methyl radical) + N#CC(O)(CCF)[S]=O	56.9
C-S	C[S]=O + N#C[C](O)CCF	40.9